**Calculated enthalpies of isomers (gas phase, 298.15 K)**

C10H11N (±0.2 kcal/mol)

isomer: enthalpy above the lowest of these (kcal/mol)
- C=C/C=C/c1ccc(N)cc1: 0.0
- C=C/C=C\c1ccc(N)cc1: 2.6

C9H14 (±0.19 kcal/mol)

- C=C/C=C/C(=C)C(C)C: 0.0
- C=C/C=C\C(=C)C(C)C: 3.2

C9H18N2O3S2 (±0.3 kcal/mol)

- CS[C@@H]1CCC[C@H]1S(=O)(=O)N[C@H]1COCN1: 0.0
- CS[C@@H]1CCC[C@H]1S(=O)(=O)N[C@@H]1COCN1: 0.3
- CS[C@@H]1CCC[C@@H]1S(=O)(=O)N[C@@H]1COCN1: 2.6
- CS[C@@H]1CCC[C@@H]1S(=O)(=O)N[C@H]1COCN1: 3.5

C6H11FO2 (±0.4 kcal/mol)

- CC(=O)OCC[C@@H](C)F: 0.0
- CC[C@@H](F)COC(C)=O: 1.8
- CC(C)COC(=O)CF: 8.9

C10H14N2OS (±0.2 kcal/mol)

- C/N=C(\Cc1ccc(N)cc1)[S@@](C)=O: 0.0
- C/N=C(/Cc1ccc(N)cc1)[S@@](C)=O: 0.3

C13H24 (±0.6 kcal/mol)

- CC(C)(C)[C@@]12CCCC[C@@H]1CCC2: 0.0
- CC[C@@H]1CCCC[C@H]2[C@@H]1CC[C@@H]2C: 0.7
- C=CC[C@H]1CC[C@H](C(C)(C)C)CC1: 9.0
- CC[C@@H]1CC[C@@H](C2CC2)[C@H](CC)C1: 15.7
- CC(C)(C)[C@@H]1CC[C@H](C2CCC2)C1: 17.5
- CC(C)(C)[C@@H]1CCCC[C@H]1C1CC1: 20.3

C4H7NO6 (±0.5 kcal/mol)

- CC(=O)OC(O)(O)C[N+](=O)[O-]: 0.0
- O=C(OC[N+](=O)[O-])[C@@H](O)CO: 20.9
- O=C(OCCO)[C@@H](O)[N+](=O)[O-]: 23.4

C14H17N5O3S (±0.3 kcal/mol)

- CSc1ccc(/C=C\NC(C)=O)c(Nc2nnno2)c1CCO: 0.0
- CSc1ccc(/C=C/NC(C)=O)c(Nc2nnno2)c1CCO: 1.9